Heart of single atoms of S, S20, computed

Start (Å):
S (0.05, 2.19, -0.07); S (0.86, 4.00, -0.02); S (2.69, 4.98, 0.05); S (4.71, 4.96, -0.05); S (6.39, 3.64, -0.16); S (6.97, 1.52, -0.05); S (6.34, -0.38, -0.03); S (4.98, -2.01, 0.01); S (3.46, -3.40, 0.10); S (1.69, -4.85, -0.02); S (0.45, -6.49, 0.06); S (-1.79, -4.85, -0.09); S (-3.33, -3.34, -0.01); S (-5.04, -2.04, 0.05); S (-6.17, -0.33, 0.01); S (-6.95, 1.56, -0.01); S (-6.41, 3.64, 0.07); S (-4.78, 4.81, -0.08); S (-2.76, 5.08, 0.03); S (-0.87, 4.07, -0.02)

Relaxed: S5, 2 S4, S3 and 2 S2
Energy released: 353 kcal/mol, ±2%

Relaxed positions (Å):
S (0.29, -0.91, 0.05); S (0.98, -0.41, 1.93); S (3.27, 2.73, 1.71); S (1.53, 3.82, 1.65); S (1.23, 4.01, -0.48); S (2.98, 3.26, -1.17); S (3.05, 1.57, 0.03); S (3.47, -2.43, -0.15); S (2.31, -3.70, 0.66); S (-0.72, -5.38, 0.37); S (-2.04, -5.44, 1.77); S (-1.28, -3.90, -0.96); S (-0.01, -3.80, -2.41); S (-1.24, -0.08, -2.85); S (-1.56, 1.64, -2.13); S (-3.65, 4.72, -1.30); S (-3.59, 6.33, -0.32); S (-2.32, 5.83, 1.37); S (-1.91, 4.00, 1.07); S (-0.30, 0.87, 0.91)

Heated to 2200 K, 1.5 ps at each temperature: S5, S3 and 6 S2

---

Ladder of single atoms of O, O17

Start (Å):
O -0.04 0.07 0.02
O -0.05 1.35 0.04
O -0.14 2.48 0.02
O -0.02 3.88 0.10
O 0.06 5.08 0.00
O -0.02 6.40 0.11
O -0.10 7.77 0.00
O 2.62 -0.04 0.11
O 2.66 1.29 0.01
O 2.68 2.59 0.07
O 2.71 3.95 -0.08
O 2.72 5.15 -0.05
O 2.71 6.46 0.07
O 2.63 7.78 0.05
O 1.38 1.57 0.04
O 1.21 4.05 -0.13
O 1.42 6.69 0.00

Relaxed: 4 O3, 2 O2 and O
Energy released: 4898 kJ/mol, ±2%

Relaxed positions (Å):
O -0.86 -0.89 -0.24
O -1.27 0.09 0.47
O -0.72 1.22 0.26
O 0.69 3.72 0.54
O -0.06 4.92 0.26
O -1.32 7.59 0.16
O -1.45 8.66 -0.38
O 1.92 -1.87 -0.53
O 2.34 -0.68 -0.40
O 3.20 2.45 -0.17
O 4.54 4.67 -0.95
O 4.28 5.68 -0.34
O 2.96 8.40 0.17
O 3.12 9.65 0.36
O 1.92 -0.04 0.62
O 1.38 4.97 0.39
O 1.76 7.97 0.18

Heated to 2200 K, 1.5 ps at each temperature: 2 O3, 4 O2 and 3 O

---

Snake of single atoms of C, Cl and Mg, C5Cl2Mg5

Start (Å):
Mg (0.06, 0.00, -0.02); C (0.99, 1.60, 0.03); Cl (2.38, 2.55, 0.02); C (3.80, 1.18, -0.01); Mg (4.95, -0.27, 0.06); Mg (5.84, -1.78, 0.06); C (7.55, -2.51, -0.04); C (8.80, -1.13, -0.13); Mg (9.80, 0.42, -0.03); Cl (10.88, 2.02, 0.07); Mg (12.59, 2.18, -0.01); C (13.64, 0.96, -0.04)

Relaxed: C3ClMg3 and C2ClMg2
Energy released: 495 kcal/mol, ±2%

Relaxed positions (Å):
Mg -0.61 -0.31 0.02
C -1.17 1.76 0.31
Cl 0.74 1.86 -0.09
C 1.45 0.15 -0.15
Mg 3.56 0.18 -0.11
Mg 6.39 0.12 -0.07
C 8.40 0.07 -0.04
C 9.64 0.04 -0.03
Mg 11.67 -0.01 -0.00
Cl 13.02 2.07 0.10
Mg 14.72 0.47 0.05
C 13.46 -1.17 -0.03

---

Spiral of single atoms of H, H28

Start (Å):
H (-0.95, -0.02, 0.05); H (-0.71, -0.88, 0.07); H (0.16, -1.33, -0.09); H (0.98, -1.18, 0.06); H (1.75, -0.64, 0.08); H (1.96, 0.36, 0.03); H (1.65, 1.29, -0.04); H (0.86, 1.85, 0.02); H (-0.00, 2.36, -0.11); H (-0.85, 2.39, 0.01); H (-1.87, 1.90, -0.03); H (-2.43, 1.16, -0.10); H (-2.84, 0.24, -0.01); H (-2.83, -0.84, 0.09); H (-2.40, -1.68, 0.01); H (-1.90, -2.50, 0.03); H (-1.04, -3.14, 0.12); H (-0.15, -3.17, 0.04); H (0.83, -3.23, 0.04); H (1.75, -2.99, 0.02); H (2.45, -2.35, -0.01); H (3.21, -1.56, 0.04); H (3.62, -0.83, 0.05); H (3.74, 0.26, -0.10); H (3.82, 1.17, 0.15); H (3.29, 2.06, -0.06); H (2.78, 2.88, 0.05); H (2.08, 3.53, 0.06)

Relaxed: 14 H2
Energy released: 427 kcal/mol, ±2%

Relaxed positions (Å):
H (-2.73, 0.44, 0.16); H (-2.43, -0.24, 0.21); H (-0.12, -2.68, -0.32); H (0.58, -2.53, -0.12); H (3.05, -0.55, 0.12); H (2.80, 0.03, 0.52); H (1.87, 2.75, -0.01); H (1.37, 3.21, 0.29); H (-1.14, 4.73, -0.15); H (-1.86, 4.72, 0.04); H (-4.44, 3.07, -0.13); H (-4.76, 2.40, -0.09); H (-6.14, -0.28, 0.19); H (-5.41, -0.36, 0.15); H (-4.08, -3.03, -0.05); H (-3.55, -3.54, -0.02); H (-1.50, -5.62, 0.26); H (-0.79, -5.43, 0.18); H (2.10, -5.79, 0.17); H (2.65, -5.35, -0.07); H (4.99, -3.60, -0.05); H (4.95, -3.28, -0.72); H (6.55, -0.73, -0.79); H (6.22, -0.13, -0.51); H (5.50, 2.65, -0.28); H (5.65, 2.86, 0.42); H (3.97, 5.36, 0.50); H (3.66, 6.03, 0.58)

---

Tree of single atoms of Al, Cl and H, Al7H2Cl3

Start (Å):
Cl 0.04 -0.03 -0.05
Al 0.16 1.67 -0.04
Al -0.01 3.19 0.12
Al 0.05 4.93 -0.00
H 0.03 6.46 -0.08
Al -0.01 8.11 0.04
Cl -3.46 3.44 0.06
Al -1.78 3.00 -0.03
Al 1.85 2.83 -0.05
Cl 3.44 3.51 0.01
Al -2.31 6.40 -0.06
H 2.29 6.34 -0.07

Relaxed: Al6H2Cl2 and AlCl
Energy released: 30.6 eV, ±2%

Heated to 2200 K, 1.5 ps at each temperature: Al7H2Cl3

---

Wheel of single atoms of Cl, Na and O, Na9Cl9O9

Start (Å):
O (6.03, -0.00, 0.01); Na (5.45, 2.03, -0.04); Cl (4.35, 3.66, 0.06); O (3.03, 5.23, 0.09); Na (0.89, 5.70, -0.02); Cl (-1.02, 5.79, -0.01); O (-3.10, 5.24, 0.04); Na (-4.48, 3.64, 0.03); Cl (-5.28, 1.91, 0.08); O (-5.98, -0.05, -0.01); Na (-5.43, -1.99, 0.08); Cl (-4.49, -3.69, 0.04); O (-2.94, -5.10, -0.02); Na (-0.91, -5.75, -0.02); Cl (0.85, -5.78, 0.01); O (3.02, -5.17, -0.04); Na (4.48, -3.75, -0.04); Cl (5.46, -1.97, -0.03); O (-4.03, -0.04, -0.03); Na (-2.10, 0.00, 0.02); Cl (-0.03, -0.01, -0.04); O (2.02, -0.05, 0.03); Na (3.93, -0.02, 0.09); Cl (-0.05, -4.01, -0.04); O (0.11, -1.96, -0.15); Na (0.02, 2.05, 0.04); Cl (-0.04, 3.96, 0.01)

Relaxed: Na9Cl9O9
Energy released: 42.8 eV, ±2%

Heated to 2200 K, 1.5 ps at each temperature: Na9Cl7O9 and Cl2 (chlorine)